Geometry (computed, isolated molecules, Å, at the energy minimum):

COc1ccc(C[C@H](O)[C@@H](O)N(C)C)cc1, C12H19NO3

35
C12H19NO3
C -1.9881 2.2134 -5.0207
O -0.8603 1.3774 -4.8529
C -0.6865 0.8176 -3.6261
C -1.5415 1.0087 -2.5439
C -1.2608 0.3828 -1.3304
C -0.1474 -0.4347 -1.1671
C 0.1735 -1.0436 0.1696
C 0.9657 -0.0765 1.0409
O 2.2060 0.2799 0.4343
C 1.3652 -0.6833 2.3781
O 2.1436 0.2563 3.1135
N 0.2427 -1.1269 3.1491
C 0.6669 -1.9133 4.2992
C -0.6528 -0.0586 3.5730
C 0.6947 -0.6155 -2.2695
C 0.4341 -0.0007 -3.4838
H -1.9501 3.0683 -4.3434
H -2.9161 1.6628 -4.8577
H -1.9508 2.5632 -6.0467
H -2.4196 1.6298 -2.6290
H -1.9349 0.5351 -0.4964
H -0.7386 -1.3146 0.7007
H 0.7625 -1.9537 0.0412
H 0.3795 0.8314 1.2131
H 2.0150 0.6817 -0.4175
H 1.9764 -1.5674 2.1634
H 2.7694 0.6364 2.4890
H 1.3303 -2.7103 3.9681
H -0.2087 -2.3644 4.7633
H 1.1921 -1.3119 5.0494
H -0.1615 0.6693 4.2264
H -1.4863 -0.5059 4.1119
H -1.0594 0.4662 2.7111
H 1.5631 -1.2548 -2.1739
H 1.0825 -0.1441 -4.3362

Rotational constants (GHz): 1.437, 0.202, 0.193

COc1ccc(C[C@H](O)[C@H](O)OC(F)(F)F)cc1, C11H13F3O4

31
C11H13F3O4
C -2.7349 3.8942 0.1397
O -2.5112 3.0039 1.2159
C -1.4663 2.1450 1.0945
C -1.2713 1.2713 2.1668
C -0.2349 0.3562 2.1337
C 0.6333 0.2831 1.0393
C 1.7130 -0.7635 0.9865
C 1.1562 -2.1418 0.6513
O 2.1683 -3.1372 0.6139
C 0.3789 -2.1919 -0.6567
O -0.0437 -3.4677 -0.9465
O 1.3140 -1.6968 -1.6472
C 0.8621 -1.5262 -2.8996
F -0.3529 -0.9746 -2.9372
F 0.8037 -2.6603 -3.5914
F 1.7038 -0.7137 -3.5289
C 0.4286 1.1626 -0.0157
C -0.6101 2.0939 -0.0004
H -3.6128 4.4719 0.4074
H -2.9247 3.3516 -0.7878
H -1.8853 4.5648 0.0002
H -1.9421 1.3309 3.0116
H -0.0944 -0.3127 2.9738
H 2.4577 -0.4917 0.2373
H 2.2213 -0.8427 1.9480
H 0.4627 -2.4596 1.4303
H 2.8479 -2.8352 0.0036
H -0.4884 -1.5389 -0.6489
H 0.6688 -4.0620 -0.6795
H 1.0862 1.1260 -0.8749
H -0.7335 2.7609 -0.8393

Rotational constants (GHz): 0.623, 0.245, 0.199

COc1ccc(C[C@H](O)[C@H](O)[S@@](C)=O)cc1, C11H16O4S

32
C11H16O4S
C -0.3565 3.7539 3.9755
O -0.4243 2.3410 3.9584
C -0.6299 1.7507 2.7529
C -0.7742 2.4367 1.5528
C -0.9816 1.7171 0.3731
C -1.0488 0.3291 0.3658
C -1.1949 -0.4378 -0.9185
C 0.1647 -0.9280 -1.4133
O 1.0592 0.1443 -1.6552
C 0.0353 -1.6678 -2.7237
O -0.6235 -2.8747 -2.5295
S 1.6527 -2.0634 -3.5393
C 2.5094 -2.7341 -2.1138
O 1.2444 -3.2536 -4.3542
C -0.9025 -0.3402 1.5878
C -0.6984 0.3541 2.7651
H 0.4676 4.1164 3.3588
H -1.2914 4.1972 3.6287
H -0.1847 4.0324 5.0093
H -0.7350 3.5141 1.5149
H -1.1048 2.2596 -0.5561
H -1.8415 -1.3055 -0.7853
H -1.6341 0.1979 -1.6897
H 0.5782 -1.6163 -0.6679
H 1.0165 0.7369 -0.8976
H -0.4638 -1.0344 -3.4667
H -0.3385 -3.4403 -3.2745
H 1.8662 -3.4625 -1.6246
H 2.7866 -1.9204 -1.4475
H 3.3978 -3.2212 -2.5073
H -0.9576 -1.4214 1.6121
H -0.5926 -0.1599 3.7096

Rotational constants (GHz): 1.458, 0.170, 0.168

COc1ccc(C[C@H](O)[C@H](O)S)cc1, C10H14O3S

28
C10H14O3S
C -3.4998 -2.8547 1.4341
O -2.1998 -3.0693 0.9210
C -1.5804 -2.0025 0.3497
C -2.1490 -0.7388 0.2191
C -1.4171 0.2803 -0.3886
C -0.1299 0.0692 -0.8693
C 0.6506 1.2007 -1.4828
C 1.2325 2.1417 -0.4327
O 1.8388 3.2857 -1.0161
C 2.2262 1.4845 0.5220
O 2.7099 2.4177 1.4374
S 3.5965 0.7538 -0.4844
C 0.4214 -1.2076 -0.7292
C -0.2905 -2.2330 -0.1302
H -4.1939 -2.5646 0.6434
H -3.8128 -3.8013 1.8609
H -3.4951 -2.0886 2.2112
H -3.1469 -0.5345 0.5745
H -1.8718 1.2579 -0.4930
H 1.4566 0.8083 -2.1079
H 0.0086 1.8008 -2.1283
H 0.4240 2.5321 0.1879
H 2.5906 2.9780 -1.5355
H 1.7567 0.6832 1.0856
H 2.8494 3.2329 0.9394
H 4.4692 0.7878 0.5263
H 1.4237 -1.3979 -1.0905
H 0.1324 -3.2217 -0.0240

Rotational constants (GHz): 1.305, 0.278, 0.263

COc1ccc(C[C@H](O)[C@@H](O)S)cc1, C10H14O3S

28
C10H14O3S
C -1.8625 2.6306 3.3757
O -1.8370 2.8461 1.9787
C -1.4721 1.7920 1.2013
C -1.4463 2.0323 -0.1740
C -1.0899 1.0195 -1.0464
C -0.7507 -0.2549 -0.5803
C -0.3306 -1.3370 -1.5348
C 1.1180 -1.1951 -1.9832
O 1.3555 -2.2397 -2.9181
C 2.0971 -1.3379 -0.8181
O 2.0489 -2.6193 -0.2688
S 3.7638 -0.9241 -1.4825
C -0.7816 -0.4759 0.7907
C -1.1389 0.5320 1.6872
H -0.8759 2.3523 3.7500
H -2.5829 1.8557 3.6429
H -2.1647 3.5736 3.8184
H -1.7132 3.0160 -0.5328
H -1.0812 1.2179 -2.1113
H -0.9491 -1.3186 -2.4325
H -0.4494 -2.3176 -1.0741
H 1.2630 -0.2149 -2.4501
H 2.2553 -2.1410 -3.2473
H 1.8625 -0.6355 -0.0234
H 2.0044 -3.2309 -1.0146
H 4.4306 -1.4906 -0.4729
H -0.5191 -1.4532 1.1759
H -1.1540 0.3184 2.7446

Rotational constants (GHz): 1.217, 0.271, 0.257

COc1ccc(C[C@H](O)[C@H](O)[N+](=O)[O-])cc1, C10H13NO5

29
C10H13NO5
C -3.9241 -2.6117 -0.7902
O -3.1910 -1.7812 -1.6702
C -1.9686 -1.3673 -1.2475
C -1.2628 -0.5528 -2.1367
C -0.0090 -0.0817 -1.7948
C 0.5764 -0.4012 -0.5637
C 1.9318 0.1499 -0.2046
C 1.8977 1.6537 0.0486
O 3.1882 2.2273 0.1436
C 1.0689 2.0698 1.2681
O 1.1979 3.4073 1.5372
N 1.5693 1.2603 2.4682
O 2.7258 1.4615 2.8240
O 0.8149 0.4449 2.9644
C -0.1374 -1.2129 0.3070
C -1.4025 -1.7015 -0.0223
H -3.3895 -3.5415 -0.5894
H -4.1317 -2.1018 0.1519
H -4.8576 -2.8324 -1.2961
H -1.7151 -0.3102 -3.0874
H 0.5310 0.5383 -2.5001
H 2.6368 -0.0098 -1.0211
H 2.3333 -0.3685 0.6694
H 1.4227 2.1485 -0.7998
H 3.6122 1.8632 0.9304
H 0.0222 1.7974 1.1816
H 2.0963 3.6550 1.2804
H 0.2878 -1.4716 1.2673
H -1.9237 -2.3306 0.6820

Rotational constants (GHz): 1.121, 0.265, 0.241